Conformers of O=C([C@@H]1CCOCS1)[C@@H]1CN[C@@H]2CCC[C@@H]21 (computed, gas phase, atoms numbered as in the SMILES, hydrogens last, ±0.1 kcal/mol):

conformer  shape                                                    energy above the lowest (kcal/mol)
1          O1-C2-C3-C4 18°; O1-C2-C9-C10 0°; C2 on C3 axial         0.00
2          O1-C2-C3-C4 -6°; O1-C2-C9-C10 -3°; C2 on C3 equatorial   0.40
3          O1-C2-C3-C4 -91°; O1-C2-C9-C10 27°; C2 on C3 equatorial  1.38
4          O1-C2-C3-C4 30°; O1-C2-C9-C10 139°; C2 on C3 axial       1.80
5          O1-C2-C3-C4 25°; O1-C2-C9-C10 142°; C2 on C3 equatorial  2.68